# Geometry, computed (gas phase, Å, at the energy minimum)

29
C9H17NO2
H -2.2258 -2.3581 -1.0060
C 1.7070 1.6311 1.9512
H 3.3948 0.1677 0.4081
H -2.3048 0.7061 1.2445
H 0.4999 0.1257 -2.0909
H -0.0779 2.4926 1.4661
C -2.6685 -0.0964 0.6077
C -1.7997 -0.2680 -0.6329
H -3.4127 -1.2455 -1.6786
H -1.8146 0.6637 -1.2068
C -0.3501 -0.5236 -0.2443
H 0.2983 -1.6228 -1.9746
H -1.8553 -1.4473 -2.4725
O 2.7586 1.6698 2.5628
H 1.4007 -0.4460 1.7027
C 2.4128 0.3002 -0.0425
C -2.3478 -1.3936 -1.5037
H 2.4295 1.2274 -0.6207
H 2.1349 -1.8016 -0.3730
H 2.7137 -0.9384 -1.7870
H -0.3124 -1.4123 0.4064
C 1.3773 0.4445 1.0617
H -2.6745 -1.0174 1.1946
H 0.9374 3.4121 2.5545
N 0.7740 2.6053 1.9826
C 0.5927 -0.7327 -1.4194
C 2.0337 -0.8704 -0.9380
H -3.6975 0.1247 0.3254
O 0.0760 0.6033 0.5226

Structure: CC(C)[C@H]1CCC[C@@H](C(N)=O)O1

28
C9H16N2O
H -1.9242 -0.1321 0.2405
N -0.5895 2.0285 0.7535
H -1.8761 -1.1148 -1.8594
C -1.1733 -0.9196 0.1946
H 2.0745 -1.5143 0.4808
H 0.5079 1.6571 -2.4077
H 1.7816 0.2508 -0.9412
H -1.4203 -1.6587 0.9506
H -0.6954 2.7929 1.4050
H -1.0243 1.1504 -1.7050
N 1.1254 -1.9310 2.1423
C 0.2060 -0.2768 0.4686
H -1.2196 -2.6030 -1.2168
C 0.0237 1.3559 -1.4767
H -0.3363 0.6826 2.3238
C 0.0751 2.4812 -0.4598
C 1.1748 -1.2837 1.0427
H 0.2985 -0.9344 -2.8402
H -0.4429 3.3618 -0.8379
H 1.0083 -1.9483 -1.5929
C 0.1509 0.9495 1.3891
C -1.0890 -1.5225 -1.2263
H 1.1253 2.7609 -0.2752
H 1.1865 1.2467 1.6212
C 0.3010 -1.1359 -1.7688
H 0.0827 -2.1993 3.6558
C 0.6986 0.0910 -0.9488
O -0.0301 -1.6348 2.8884

Structure: O/N=C\[C@]12CCC[C@H]1CCNC2

24
C9H10N2O3
H 2.1449 -2.2270 1.8951
H 1.5845 1.3616 -1.0585
H 1.1457 3.1796 -2.3270
O -0.9745 -0.9141 2.4893
C 2.0765 -1.0196 0.0826
C 2.6738 -2.0995 0.9530
H -2.3257 2.8284 -2.0023
N -2.0270 -1.4857 1.7427
C -1.6994 2.1120 -1.4931
C -2.2335 1.0691 -0.7623
H 3.7141 -1.8536 1.1437
O 0.1875 3.2410 -2.3206
H -1.0649 -1.3609 3.3343
N 0.7891 -0.6913 0.4151
C -0.3149 2.2152 -1.5843
C -2.1547 -0.9520 0.5866
C 0.5126 1.2975 -0.9547
C -1.4321 0.1381 -0.0908
H 0.4030 -1.1193 1.2424
H -3.0006 -1.3697 0.0521
H 2.6440 -3.0396 0.4042
H -3.3086 0.9630 -0.6993
C -0.0353 0.2546 -0.2064
O 2.6955 -0.5278 -0.8417

Structure: CC(=O)Nc1cc(O)ccc1/C=N\O

35
C17H15NO2
C -0.0945 -0.0966 1.2764
C 1.0126 -1.1118 1.1454
H 2.2020 1.0602 0.0391
H -3.7394 -0.1884 -0.5750
C -1.2230 -0.0754 0.4480
H 1.3902 -3.0699 -0.7056
C 3.0113 -0.8246 -2.6617
C 2.9161 0.2902 -1.8322
C -2.2652 0.8638 0.6088
H -3.3619 1.4301 -1.1628
H -1.7945 0.2262 -2.2537
C 2.4718 -2.0364 -2.2480
H -0.1447 -0.3774 -2.2212
O -1.4626 -2.2904 -0.3500
H -4.3491 1.2249 0.2755
H 3.5020 -0.7470 -3.6216
C 1.8333 -2.1324 -1.0147
C 2.2804 0.1903 -0.6013
C 0.4807 2.1847 3.8393
N 0.9506 1.1694 3.2083
H -2.9908 2.5457 1.7607
C -1.1886 -0.6562 -2.0598
H 0.9323 2.7108 4.6621
C -2.1928 1.8339 1.6080
C -1.3269 -1.1189 -0.6346
C -0.0326 0.8988 2.2478
O -0.7301 2.6579 3.4246
H 2.5393 -2.9061 -2.8865
C 1.7293 -1.0218 -0.1807
C -3.4932 0.8254 -0.2647
H -1.4567 -1.4620 -2.7371
C -1.0582 1.8229 2.3912
H 3.3364 1.2356 -2.1460
H 0.5986 -2.1123 1.2629
H 1.7178 -0.9433 1.9592

Structure: CC(=O)c1c(C)cc2ocnc2c1Cc1ccccc1